Calculated electron affinities of radicals (isolated molecules, 298.15 K, ±0.02 eV):

radical	anion	electron affinity (eV)
N#Cc1ccc(C[O])nn1	N#Cc1ccc(C[O-])nn1	2.888
N#Cc1ccc([NH])nn1	N#Cc1ccc([NH-])nn1	3.150